**Computed enthalpies of homolysis (isolated molecules, 298.15 K, machine-learned potential, ±0.6 kcal/mol)**

Cc1ccc(CC(=O)CC(O)C(F)F)cc1:

bond,radicals formed,enthalpy of homolysis (kcal/mol)
C-C,[CH3] (methyl radical) + O=C(Cc1cc[c]cc1)CC(O)C(F)F,103.7
C-C,Cc1cc[c]cc1 + [CH2]C(=O)CC(O)C(F)F,97.5
C-C,[CH2]c1ccc(C)cc1 + O=[C]CC(O)C(F)F,74.1
C-C,Cc1ccc(C[C]=O)cc1 + [CH2]C(O)C(F)F,86.9
C-C,[CH2]C(=O)Cc1ccc(C)cc1 + O[CH]C(F)F,84.7
C-O,Cc1ccc(CC(=O)C[CH]C(F)F)cc1 + [OH] (hydroxyl radical),97.7
C-C,Cc1ccc(CC(=O)C[CH]O)cc1 + F[CH]F,91.0
C-F,Cc1ccc(CC(=O)CC(O)[CH]F)cc1 + [F] (fluorine atom),122.0
C-H,[CH2]c1ccc(CC(=O)CC(O)C(F)F)cc1 + [H] (hydrogen atom),89.8
C-H,Cc1[c]cc(CC(=O)CC(O)C(F)F)cc1 + [H] (hydrogen atom),112.7
C-H,Cc1c[c]c(CC(=O)CC(O)C(F)F)cc1 + [H] (hydrogen atom),112.7
C-H,Cc1ccc([CH]C(=O)CC(O)C(F)F)cc1 + [H] (hydrogen atom),83.9
C-H,Cc1ccc(CC(=O)[CH]C(O)C(F)F)cc1 + [H] (hydrogen atom),94.6
C-H,Cc1ccc(CC(=O)C[C](O)C(F)F)cc1 + [H] (hydrogen atom),93.6
O-H,Cc1ccc(CC(=O)CC([O])C(F)F)cc1 + [H] (hydrogen atom),110.2
C-H,Cc1ccc(CC(=O)CC(O)[C](F)F)cc1 + [H] (hydrogen atom),103.2

COc1nccnc1C(F)F:

bond,radicals formed,enthalpy of homolysis (kcal/mol)
C-O,[CH3] (methyl radical) + [O]c1nccnc1C(F)F,75.3
C-O,C[O] (methoxy radical) + FC(F)c1[c]nccn1,104.2
C-C,COc1[c]nccn1 + F[CH]F,99.6
C-F,COc1nccnc1[CH]F + [F] (fluorine atom),105.8
C-H,[CH2]Oc1nccnc1C(F)F + [H] (hydrogen atom),99.1
C-H,COc1n[c]cnc1C(F)F + [H] (hydrogen atom),108.5
C-H,COc1nc[c]nc1C(F)F + [H] (hydrogen atom),110.6
C-H,COc1nccnc1[C](F)F + [H] (hydrogen atom),93.9